Computed reaction thermochemistry (isolated molecules, 298.15 K, ±0.6 to 1.2 kcal/mol):

reaction	type	ΔH (kcal/mol)	Gibbs energy of reaction (kcal/mol)
Nc1[nH]c(Br)cc1Br + ClCl = Nc1[nH]c(Br)c(Cl)c1Br + Cl	chlorination of the aromatic ring	-25.9	-25.5
Nc1[nH]c(Br)cc1Br + Cl = Nc1[nH]c(Br)cc1Cl + Br	exchange of bromine for chlorine	1.7	1.6
Nc1[nH]ccc1S + ClCl = Nc1[nH]c(Cl)cc1S + Cl	chlorination of the aromatic ring	-26.8	-26.5
Nc1[nH]ccc1S + O[N+](=O)[O-] = Nc1[nH]cc([N+](=O)[O-])c1S + O	nitration of the aromatic ring with nitric acid	-29.3	-28.2
Nc1[nH]ncc1Cl + ClCl = Nc1[nH]nc(Cl)c1Cl + Cl	chlorination of the aromatic ring	-27.3	-26.8
Nc1[nH]ncc1Cl + O[N+](=O)[O-] = Nc1[nH]nc([N+](=O)[O-])c1Cl + O	nitration of the aromatic ring with nitric acid	-23.6	-22.1
Nc1c(CCCc2nnco2)ccc(OCCBr)c1OC(F)(F)F + C = CCc1ccc(OCCBr)c(OC(F)(F)F)c1N + CCc1nnco1	exchange of groups with methane	7.1	2.8
Nc1c(CCCc2nnco2)ccc(OCCBr)c1OC(F)(F)F + ClCl = Nc1c(C(Cl)CCc2nnco2)ccc(OCCBr)c1OC(F)(F)F + Cl	chlorination of a saturated carbon	-28.0	-26.7
Nc1c(Cl)noc1C(Cl)=NO + C = Cc1onc(Cl)c1N + ON=CCl	exchange of groups with methane	5.7	2.1
Nc1c(Cl)noc1C(Cl)=NO + [H][H] = Nc1c(Cl)noc1C(Cl)NO	hydrogenation of the C=N bond	-14.5	-5.9
Nc1c(F)ncc(OCOC(F)(F)F)c1CCO + C = CCc1c(OCOC(F)(F)F)cnc(F)c1N + CO	exchange of groups with methane	6.8	4.5
Nc1c(F)ncc(OCOC(F)(F)F)c1CCO + C = CCO + Cc1c(OCOC(F)(F)F)cnc(F)c1N	exchange of groups with methane	3.7	0.8